## Geometry, computed (gas phase, Å, at the energy minimum)

### CN(C)[C@@]1([C@@H](/N=C/c2nn[nH]n2)C(F)F)CCC[C@@]1(CN)CO, C13H23F2N7O

Rotational constants (GHz): 0.397, 0.191, 0.171

46
C13H23F2N7O
O 0.6823 -0.9745 2.1409
H 3.3396 1.2583 -0.3543
H -0.1622 2.2016 5.7747
C -0.0141 2.4579 -1.1873
N -0.2213 1.9257 3.7513
C 0.8218 -1.7506 0.9719
H 1.8545 -1.7498 0.6149
H 2.7787 -0.0085 0.7345
H 0.4262 -2.2577 -3.3759
H -0.5558 -3.3792 -0.9881
H -1.5408 1.0533 -0.7677
H 3.4658 -0.1165 -2.1460
H -1.2647 -2.2497 -2.9558
C 0.0634 -2.5177 -1.2456
H 0.6014 -0.0433 1.8878
C 0.2689 -0.0806 -1.0092
H 1.0357 2.6859 -1.0376
N 1.7077 0.2470 -1.1180
F -0.7489 3.5078 -0.7153
C 2.4463 0.7608 0.0287
C 2.5632 -0.6593 -1.8614
H -3.4844 -1.1374 -0.1699
H -2.6409 -1.9192 -1.3059
N -0.3563 1.3739 0.9400
H 2.0844 -1.0020 -2.7725
F -0.2564 2.3972 -2.5176
C -0.2811 -1.9247 -2.6172
N -2.3451 2.6070 3.6817
H -1.2664 -0.0111 -2.5276
N -2.5853 -1.1656 -0.6327
C -0.2566 -0.3992 -2.4378
H -2.2495 2.2397 1.0410
N -1.9622 2.6661 4.9289
C -1.5399 -1.4362 0.3575
C -1.3301 1.9278 1.5377
H 1.0970 -2.8660 -1.2366
H 1.8681 1.4858 0.5895
H 0.3515 0.1095 -3.1805
H -1.6439 -0.7085 1.1570
H 2.8822 -1.5384 -1.2844
H 0.5945 -2.7769 1.2696
C -0.1053 -1.3981 -0.1975
H -1.6498 -2.4214 0.8282
C -1.2790 2.1539 2.9788
C -0.4875 1.1760 -0.5016
N -0.7055 2.2570 4.9293

### CN(C)[C@@]1([C@@H](/N=C/c2nn[nH]n2)C(F)F)CCC[C@]1(CN)CO, C13H23F2N7O

Rotational constants (GHz): 0.416, 0.170, 0.161

46
C13H23F2N7O
C 1.7771 0.8931 -1.2559
F 1.2219 1.6928 -2.2043
H -3.3035 -0.0324 0.9970
H -0.2848 -2.2632 0.8366
H -1.3449 1.0167 1.8073
H -2.5710 -1.4865 1.6502
C -0.4396 -1.0704 -2.3708
C 0.9251 0.9214 0.0018
H 0.8894 1.9743 0.2980
H -0.4600 -0.4901 1.8366
H -2.4961 -2.2780 -0.5816
N -1.3646 -1.9845 -3.0455
N -1.4439 1.4718 -0.6867
F 2.9926 1.4347 -0.9653
C -2.2640 -1.2174 -0.5031
H -2.9365 -0.6909 -1.1766
H -2.2702 -1.5526 -3.1763
H -2.2137 0.6750 -2.4836
C -1.1483 0.1070 1.2436
C -0.7832 -0.9667 -0.8658
H 0.5487 -1.5228 -2.4447
H -2.2000 3.3524 -0.2420
H -2.6123 2.3385 -2.1325
C -2.4315 -0.6783 0.9330
H -1.0138 -2.2079 -3.9669
H -0.3710 -0.0972 -2.8488
C 2.1281 0.7909 1.9926
H 4.2204 -2.1590 4.5078
C -0.0340 -2.1615 -0.2210
N 3.1766 -1.1960 3.0384
H 1.9361 -0.0997 -1.6667
N 3.9435 -0.1669 4.8602
H 2.0058 1.8662 2.1339
N 3.8295 -1.2923 4.1776
C -1.8109 1.6000 -2.0857
C 2.8744 0.0987 3.0386
C -1.2683 2.7987 -0.1241
H -0.4750 3.3791 -0.6162
H -0.4236 -3.0397 -0.7363
C -0.5482 0.4140 -0.1469
H -1.0043 1.9469 -2.7400
H 1.7388 -1.5854 0.2576
N 3.3346 0.7374 4.1414
O 1.3663 -2.1842 -0.4056
H -1.0470 2.7565 0.9396
N 1.6553 0.1574 1.0011

### CN(C)[C@@]1([C@@H](/N=C\c2nn[nH]n2)C(F)F)CCC[C@]1(CN)CO, C13H23F2N7O

Rotational constants (GHz): 0.351, 0.223, 0.187

46
C13H23F2N7O
N -1.0718 -0.7972 -4.5839
H -1.8612 2.1521 1.3736
F -0.9710 -3.3335 -1.1023
H 2.9396 -0.7580 -0.7848
H 1.5803 -2.2731 2.2115
H 1.0572 1.8848 -1.0964
H 1.0973 -1.3645 -3.4026
H 1.0796 3.9975 2.0408
C 2.2044 -1.8937 1.4062
H -0.4525 1.0656 -1.4788
C -0.3295 -0.6935 2.1754
H -2.4993 -0.4637 2.1769
H 0.8037 1.5698 2.6057
N 1.8009 -0.5566 1.0110
H 3.7065 0.1127 0.5580
C -0.7228 -2.6147 0.0247
C 0.8045 2.0144 1.6093
H -0.5358 -1.7498 2.3137
H -1.6585 0.6573 3.2273
C 0.0222 1.7443 -0.7743
C -0.2900 -1.1940 -0.3508
N 0.3576 3.4201 1.6320
N -2.1716 -0.6673 -2.6499
C -1.5170 1.1555 1.1068
C 2.7617 -0.0595 0.0361
C -1.6067 0.1519 2.2631
H -0.3595 3.5167 -0.1643
H -2.1505 0.8463 0.2746
C -0.9779 -0.8970 -3.2588
H -0.4570 3.5228 2.2228
C 0.3582 -0.3623 0.8212
H 2.4425 0.8824 -0.3915
H -2.7775 -0.3565 -5.6239
N -2.3466 -0.5044 -4.7267
H -1.2185 -0.7165 -0.6622
O -0.6841 2.9652 -0.8926
H 2.1902 -2.6069 0.5701
H -0.0067 -3.1741 0.6214
N -3.0295 -0.4177 -3.6002
N 0.6675 -1.3398 -1.4363
F -1.9012 -2.5634 0.7013
H 3.2294 -1.8483 1.7764
H 0.3780 -0.4111 2.9527
C -0.0462 1.1609 0.6492
H 1.8379 2.0147 1.2711
C 0.3237 -1.2179 -2.6529

### CN(C)[C@@]1([C@H](/N=C/c2nn[nH]n2)C(F)F)CCC[C@]1(CN)CO, C13H23F2N7O

Rotational constants (GHz): 0.423, 0.185, 0.169

46
C13H23F2N7O
N 2.3090 1.0000 -2.5418
H 0.5456 -0.7214 -3.9784
H -0.0862 2.0068 1.5404
H 0.5804 -2.5603 -1.6451
H -2.8234 0.2110 1.9192
N -0.9269 -0.4599 1.3613
N -1.8762 -0.0361 5.7251
C 0.0194 -1.0337 -3.0808
H -1.6769 0.2224 -2.4685
H 1.1286 -0.6342 1.9455
H -1.9800 -1.7723 -1.5756
C -0.5870 0.1962 -2.3955
H -0.6648 3.5574 -0.7322
H 3.2794 -0.4469 -1.4182
H 0.0468 -0.5714 6.1562
H -1.4565 2.3779 -1.7719
H -1.8115 2.4218 -0.0336
H 2.7059 0.8865 -0.4427
H -0.2153 1.0931 -2.8806
C 1.6115 -1.4573 0.2931
C 0.6728 1.9737 0.7488
C -1.5465 -0.1921 3.6281
C 0.9939 -1.6448 -2.0705
C -1.8267 -0.1362 2.1963
H -2.1029 0.3350 -0.1885
N 0.1155 1.6462 -0.5600
H 0.8261 -2.1779 0.5059
H 3.2216 1.3063 -2.8515
N -0.3682 -0.5104 4.1556
C -0.1120 0.2246 -0.9149
F -1.2253 -2.7752 -0.0375
N -0.6378 -0.3967 5.4392
C 1.2271 -0.6156 -0.9417
H -0.7426 -1.7537 -3.3831
O 1.9602 -0.7607 1.4725
F -3.1442 -1.7653 0.0349
H 1.7687 1.8338 -2.3459
N -2.4729 0.1023 4.5712
C 2.4492 0.2510 -1.2906
H 1.4385 1.2672 1.0412
C -1.8879 -1.6877 -0.4963
H 2.4985 -2.0245 0.0004
C -1.0181 2.5278 -0.7901
H 1.9431 -1.9121 -2.5335
C -1.2686 -0.3638 -0.0484
H 1.1164 2.9692 0.6825

### CN(C)[C@@]1(C)C[C@@H](F)CC[C@@]2(C(=O)OCN)CCCS[C@H]21, C15H27FN2O2S

Rotational constants (GHz): 0.357, 0.246, 0.241

48
C15H27FN2O2S
H -2.6942 -1.5342 -1.4475
C -0.5615 1.1888 -0.3804
H -1.5715 2.5792 0.9136
F -3.9754 -1.9067 0.0381
H 0.2400 -2.2022 2.9778
H -0.6041 3.3479 -0.3307
H -1.8376 0.5454 -2.0165
C 0.2775 -2.9214 2.1524
H 2.3800 -1.4222 0.0473
C 2.0414 -1.8666 0.9806
H 3.6274 1.7110 -1.6353
S -0.6380 0.3328 2.2851
C -1.9468 1.0006 -1.0330
C 2.6972 1.6301 -2.1875
H 1.2894 1.5449 3.0722
N 2.8156 0.6740 -3.2217
C -2.7957 -1.2833 -0.3891
C 0.0691 -1.6064 -1.3267
C -0.6083 2.5369 0.4005
H 1.9625 0.5986 -3.7548
H 0.5359 3.7635 1.7410
H -1.7082 -2.9835 0.2369
H -2.3388 1.9980 -1.2340
H 2.1881 -1.1299 1.7855
H -0.1078 -2.6487 -1.5867
H 3.0969 -0.2337 -2.8849
C -0.2584 -1.4207 0.1621
H -0.2422 2.3415 3.4227
H 2.6841 -2.7199 1.1963
O 1.7242 1.3040 -1.1411
C 0.3261 1.8268 2.6490
H -0.6817 -3.4227 2.0792
C -2.9827 0.2105 -0.2405
H -0.5339 -0.9795 -1.9787
H -1.9477 -1.7605 1.4773
N 0.6713 -2.3330 0.8785
H -2.9890 0.4832 0.8151
C 0.4399 1.4256 -1.5157
C -1.6856 -1.9093 0.4285
H -3.9693 0.4397 -0.6449
H 1.0205 0.2139 0.6367
O 0.1218 1.7565 -2.6339
H 1.1144 -1.3823 -1.5281
H 1.4693 2.5147 0.9485
H 2.4116 2.5902 -2.6054
C 0.5087 2.7225 1.4173
H 1.0193 -3.6818 2.3976
C -0.0537 0.0673 0.5772

### CN(C)[C@@]1(C)C[C@@H](F)CC[C@]2(C(=O)OCN)CCCS[C@@H]21, C15H27FN2O2S

Rotational constants (GHz): 0.343, 0.257, 0.214

48
C15H27FN2O2S
C 0.3336 0.5375 -0.9810
H 0.3195 1.4364 2.5699
H -2.6344 -1.7652 -3.2728
H -1.8332 -1.0250 4.2129
C -0.4724 -0.0088 0.2312
C 1.2266 -1.6191 1.1892
C -1.6229 -2.0955 1.8965
H -2.4619 -1.6522 1.3404
H -0.6913 -2.0020 -4.6142
H 1.3886 0.1954 3.2247
H -1.0054 3.0110 -1.5573
H -0.7559 0.3381 4.0057
H -0.6828 -0.3814 -4.9371
H -2.2630 0.2633 3.0773
H -2.0864 3.3761 0.6022
F 3.2289 -2.4585 0.3681
H -2.0469 -2.6965 2.7009
H 2.9190 0.7244 -0.0512
C -0.3763 3.0117 -0.6694
C 1.5709 -0.3121 -1.3814
H 0.8078 -2.2456 0.4001
H 3.6575 -0.5665 -0.9509
H 1.9060 0.0839 -2.3431
H 1.7960 1.0150 1.7193
H 1.2623 -1.3431 -1.5634
H 1.3318 2.2738 -1.7304
H 1.4321 2.1043 0.0116
H 0.0533 4.0115 -0.5717
C -1.4325 -0.3260 3.4774
S -1.9317 1.0538 0.4972
C -0.5473 0.4228 -2.2339
H 1.3174 -2.2455 2.0754
H -1.0863 -2.7696 1.2324
C 0.7597 2.0095 -0.8404
C -2.0044 -0.9167 -3.5159
N -0.7272 -1.1152 2.4792
N -1.2590 -1.1720 -4.6912
H -0.6506 2.8529 1.4714
H 3.2190 -0.8853 1.5941
C 2.6293 -1.2472 0.7516
C 0.2354 -0.4821 1.5466
C -1.2215 2.7151 0.5536
C 2.7487 -0.2866 -0.4176
O -1.2085 -0.7393 -2.3024
C 0.9756 0.6125 2.3055
H -2.6009 -0.0191 -3.6439
H -0.9511 -0.9133 -0.1411
O -0.5656 1.2407 -3.1240